## Conformers of C1COC[C@@H]2CCOCC[C@@H]2C1, computed (gas phase, atoms numbered as in the SMILES, hydrogens last, ±0.4 kJ/mol)

conformer: shape, energy above the lowest (kJ/mol)
1: differs in other angles, 0.00
2: differs in other angles, 4.64
3: differs in other angles, 8.07
4: differs in other angles, 11.43